Molecules in contact (calculated, gas phase, best geometry found, against the relaxed molecules far apart, ±0.1 kcal/mol)

pair: energy gained on contact (kcal/mol)
- OC[C@@H](F)Br with 2-pyridone (O=c1cccc[nH]1): 5.4
- 2-pyridone (O=c1cccc[nH]1) with isobutane (CC(C)C): 3.9
- benzonitrile (N#Cc1ccccc1) with toluene (Cc1ccccc1): 5.1
- ClC(Cl)[C@@H]1CO1 with fluoromethane (CF): 4.6
- C/N=N/CS with chlorobenzene (Clc1ccccc1): 4.0
- O=C=CCBr with toluene (Cc1ccccc1): 6.2